## Geometry (calculated, gas phase, Å, at the energy minimum)

43
C14H26N2O
C 1.1786 0.8285 1.7312
H -1.4608 2.9920 1.1395
C -0.8871 2.2643 1.7197
C -0.0246 1.3052 -0.4549
H 0.3632 -2.1449 -0.9502
H 3.1168 1.2539 0.6895
C 0.2726 -1.4929 -1.8232
C 2.4255 0.4671 0.9946
H 2.2040 2.2591 2.9738
C -0.9649 -0.6226 -1.6275
H -1.0110 -3.9166 -2.2675
H 0.1330 -1.6585 -3.9651
H -1.5288 1.3909 1.8705
H -0.3148 0.9577 4.0971
C 0.3469 1.8397 0.9259
H 0.8866 1.0240 -0.9835
H 1.0572 -2.9449 -3.2124
C -1.0873 -3.1910 -3.0828
H 2.1001 0.6503 3.6708
H -0.4902 2.1130 -1.0394
N 2.6910 -0.7490 0.7302
H -1.0436 0.0618 -2.4906
N -0.8767 0.1254 -0.3757
H 0.5952 2.2611 4.8429
H -1.4165 3.1208 3.6301
C -2.2136 -1.4937 -1.6080
H 0.5879 -0.0816 1.8532
H -3.2229 -2.9638 -2.8228
C -2.3324 -2.3357 -2.8741
C 0.1670 -2.3247 -3.0973
H 0.9675 2.7322 0.7685
C -0.5166 2.8397 3.0812
H -3.0995 -0.8635 -1.4883
H 0.0692 3.7533 2.9407
H -1.8102 0.4102 -0.1064
H 1.1742 -0.8791 -1.8465
H 3.9983 -1.7933 -0.0949
H -2.4609 -1.6740 -3.7359
C 1.5397 1.3983 3.1080
H -2.1595 -2.1462 -0.7312
O 3.9152 -0.8469 0.0386
C 0.3023 1.8351 3.8823
H -1.1700 -3.7603 -4.0099
SMILES: O/N=C/[C@H]1CCCC[C@@H]1CNC1CCCCC1

22
C7H12ClNO
H -0.7877 1.2533 -2.5996
C 1.5470 0.3857 1.3259
H -1.6577 1.4386 -1.0869
C 0.2746 0.2831 0.5514
H 2.6713 1.4548 3.8487
H -0.7146 -1.1972 -2.3015
H 2.4656 -0.0395 0.9296
H -0.4856 0.8366 1.1116
C -1.5350 -1.2404 -0.3186
H 0.7357 1.9382 -0.7375
H 1.1859 0.3715 -1.3950
H -1.8480 -2.2815 -0.3892
C -0.9106 0.8282 -1.6030
H -2.3768 -0.6431 -2.2038
C -0.2409 -1.1554 0.4740
H -2.2971 -0.7082 0.2596
C -1.4105 -0.6091 -1.7003
C 0.4086 0.9031 -0.8409
O 2.8155 0.9878 3.0229
H -0.3726 -1.5531 1.4774
N 1.5345 0.9822 2.4508
Cl 0.9983 -2.2356 -0.2757
SMILES: O/N=C/[C@H]1CCCC[C@H]1Cl

22
C7H12ClNO
H -0.1186 0.4547 2.0869
C 0.2243 0.5006 1.0540
C -0.5443 -0.5335 0.2297
H 1.5964 1.7372 -1.0133
H 0.8954 -3.5598 2.8594
H 1.2816 0.2261 1.0699
C 0.5248 1.9513 -0.9678
H 0.6257 2.6154 1.0857
H 0.3819 2.9475 -1.3870
H -1.2979 1.1782 -1.8263
H -0.9885 2.2007 0.5367
C -0.2340 0.9293 -1.8077
H 0.9533 -0.7990 -1.2948
H -1.6091 -0.2717 0.2328
H -0.9818 -2.7296 0.3120
C -0.4219 -1.9229 0.7760
N 0.3367 -2.1544 1.7714
H 0.1161 0.9271 -2.8394
O 0.2985 -3.5160 2.1095
C -0.0822 -0.4651 -1.2271
Cl -1.0190 -1.6188 -2.2431
C 0.0627 1.9027 0.4825
SMILES: O/N=C/[C@H]1CCCC[C@@H]1Cl

33
C11H18ClNO2
H -2.2203 -1.0848 1.4617
H 2.9682 0.0634 0.7272
C -0.2834 -0.3809 0.6878
C -0.1115 -2.3097 -0.8209
H -4.1452 3.0374 0.2108
C -1.6421 -1.1099 0.5400
H -1.2375 -2.1625 -2.4012
H -1.6483 1.7835 1.9155
H -2.2326 -0.6106 -0.2274
N -2.4992 2.1689 0.0906
H 1.2807 -0.1960 -1.7912
Cl 1.6228 -2.2677 1.2070
H -1.0144 -3.1591 0.9276
C -1.5720 1.7099 0.8303
C 1.7975 -0.6461 -0.9429
H 3.6337 0.4359 -0.8451
H 2.4001 -1.4617 -1.3458
C 2.0951 1.7839 -0.2406
H 1.1120 1.6811 1.6727
H 0.4593 -3.2137 -1.0399
H 0.5608 2.9766 0.6301
C -1.3073 -2.5295 0.0885
H -0.4891 1.1172 -0.8669
H 1.8426 2.0909 -1.2598
C 0.7450 -1.2887 -0.0541
C 0.8588 1.9259 0.6359
C 2.7011 0.3889 -0.2807
C -0.3582 1.0834 0.2173
H 0.0004 -0.3576 1.7408
H 2.8478 2.4891 0.1178
H -2.1317 -3.0206 -0.4304
O -3.5263 2.7274 0.8749
O -0.5068 -1.6643 -2.0295
SMILES: O/N=C/[C@H]1CCCC[C@]2(Cl)[C@H](O)CC[C@H]12

33
C11H18ClNO2
C 1.3238 0.8000 2.2750
H 0.4574 0.7511 2.9417
H -0.8435 2.7716 -2.6581
H -2.3728 -0.0689 -2.9065
H -0.9210 1.6323 1.1095
C -1.3772 1.3025 -1.5417
H -1.7566 -1.3067 -0.8948
C 1.4651 -0.5371 1.5600
C -1.3897 0.1056 -2.4754
H 1.1211 -2.9363 0.1075
H -0.6772 -0.7271 1.2872
H 2.1974 0.9404 2.9146
C 0.2381 -0.9740 0.7421
O -1.6090 2.5605 -2.1137
C -0.0803 1.9955 0.5094
H 1.6592 -1.3026 2.3142
C 1.1822 2.0100 1.3634
H 1.1521 -0.5800 -1.1343
H -0.6764 0.2649 -3.2862
C 0.1878 -0.3701 -0.6699
N -0.6752 -3.1726 1.0686
C -0.9277 -1.0019 -1.5383
C -0.0489 1.1650 -0.7632
H 1.1633 2.9075 1.9835
H -1.1964 -4.9557 1.2354
H -0.5809 -1.8949 -2.0539
H 2.3408 -0.5180 0.9035
H 2.0595 2.0996 0.7195
C 0.2725 -2.4639 0.6027
H -0.3380 3.0101 0.2022
Cl 1.2514 1.8622 -1.8419
H -2.1719 1.1687 -0.8012
O -0.4291 -4.5377 0.8392
SMILES: O/N=C/[C@H]1CCCC[C@]2(Cl)[C@@H](O)CC[C@H]12